Computed vibrations of CN[C@@H]1N[C@H](OC)OC[C@H]1S(N)(=O)=O, C6H15N3O4S (isolated molecules, harmonic)

Vibrational wavenumbers, cm⁻¹: 44, 53, 80, 98, 118, 129, 167, 175, 179, 201, 237, 250, 291, 322, 334, 406, 417, 444, 464, 483, 524, 549, 588, 621, 651, 737, 758, 788, 861, 905, 934, 983, 991, 1035, 1059, 1081, 1097, 1105, 1125, 1146, 1164, 1169, 1188, 1191, 1196, 1228, 1250, 1254, 1287, 1312, 1341, 1376, 1390, 1398, 1410, 1421, 1454, 1471, 1492, 1500, 1501, 1515, 1520, 1523, 1542, 1593, 2962, 2982, 3024, 3038, 3048, 3065, 3100, 3101, 3133, 3147, 3158, 3526, 3530, 3548, 3663
Zero-point energy: 151.7 kcal/mol
Entropy at 298.15 K (vibrations below 60 cm^-1 counted as 60): 512.3 J/(mol K)
Rotational constants (GHz): 0.915, 0.458, 0.341